Electron affinities of radicals (computed, isolated molecules, 298.15 K, ±2 kJ/mol):

radical                         anion                            electron affinity (kJ/mol)
[CH2]C(=O)NC(O)CC(=O)CC(C)(C)C  [CH2-]C(=O)NC(O)CC(=O)CC(C)(C)C  197
CC(=O)[N]C(O)CC(=O)CC(C)(C)C    CC(=O)[N-]C(O)CC(=O)CC(C)(C)C    319
CC(=O)NC([O])CC(=O)CC(C)(C)C    CC(=O)NC([O-])CC(=O)CC(C)(C)C    291
CC(=O)NC(O)[CH]C(=O)CC(C)(C)C   CC(=O)NC(O)[CH-]C(=O)CC(C)(C)C   264
CC(=O)NC(O)CC(=O)[CH]C(C)(C)C   CC(=O)NC(O)CC(=O)[CH-]C(C)(C)C   238
[CH2]C(=O)NCC(=O)CC(O)C=O       [CH2-]C(=O)NCC(=O)CC(O)C=O       229
CC(=O)[N]CC(=O)CC(O)C=O         CC(=O)[N-]CC(=O)CC(O)C=O         341
CC(=O)N[CH]C(=O)CC(O)C=O        CC(=O)N[CH-]C(=O)CC(O)C=O        245
CC(=O)NCC(=O)[CH]C(O)C=O        CC(=O)NCC(=O)[CH-]C(O)C=O        272
CC(=O)NCC(=O)C[C](O)C=O         CC(=O)NCC(=O)C[C-](O)C=O         224
CC(=O)NCC(=O)CC([O])C=O         CC(=O)NCC(=O)CC([O-])C=O         298